# Enthalpies of homolysis, computed (gas phase, 298.15 K, ±2 kJ/mol)

## FC(F)Nc1nnns1

| bond | radicals formed | enthalpy of homolysis (kJ/mol) |
| --- | --- | --- |
| C-F | fluorine atom, [F] + F[CH]Nc1nnns1 | 496.5 |
| C-N | F[CH]F + [NH]c1nnns1 | 364.8 |
| C-N | [NH]C(F)F + [c]1nnns1 | 455.8 |
| C-H | F[C](F)Nc1nnns1 + hydrogen atom, [H] | 423.9 |
| N-H | FC(F)[N]c1nnns1 + hydrogen atom, [H] | 411.6 |

## NCCC(=O)C=CCO

| bond | radicals formed | enthalpy of homolysis (kJ/mol) |
| --- | --- | --- |
| C-N | amino radical, [NH2] + [CH2]CC(=O)C=CCO | 364.1 |
| C-C | [CH2]N + [CH2]C(=O)C=CCO | 326.7 |
| C-C | [CH2]CN + O=[C]C=CCO | 356.8 |
| C-C | NCC[C]=O + [CH]=CCO | 405.7 |
| C-C | [CH]=CC(=O)CCN + [CH2]O | 408.8 |
| C-O | [CH2]C=CC(=O)CCN + hydroxyl radical, [OH] | 321.3 |
| N-H | [NH]CCC(=O)C=CCO + hydrogen atom, [H] | 421.6 |
| C-H | N[CH]CC(=O)C=CCO + hydrogen atom, [H] | 384.8 |
| C-H | NC[CH]C(=O)C=CCO + hydrogen atom, [H] | 389.7 |
| C-H | NCCC(=O)[C]=CCO + hydrogen atom, [H] | 457.3 |
| C-H | NCCC(=O)C=[C]CO + hydrogen atom, [H] | 445.1 |
| C-H | NCCC(=O)C=C[CH]O + hydrogen atom, [H] | 285.3 |
| O-H | NCCC(=O)C=CC[O] + hydrogen atom, [H] | 440.9 |